Conformers (calculated, gas phase, atoms numbered as in the SMILES, hydrogens last, ±0.1 kcal/mol):

COC(=O)Cc1c(S)ncnc1C(=O)c1ccncc1

conformer: shape | relative energy (kcal/mol)
1: C1-O2-C3-O4 -1°; O2-C3-C5-C6 173°; C3-C5-C6-C7 -119°; C6-C7-S8-H26 179°; N11-C12-C13-O14 -132° | 0.00
2: C1-O2-C3-O4 1°; O2-C3-C5-C6 -38°; C3-C5-C6-C7 -100°; C6-C7-S8-H26 -179°; N11-C12-C13-O14 -127° | 1.03
3: C1-O2-C3-O4 3°; O2-C3-C5-C6 8°; C3-C5-C6-C7 -127°; C6-C7-S8-H26 179°; N11-C12-C13-O14 -132° | 1.37
4: C1-O2-C3-O4 2°; O2-C3-C5-C6 165°; C3-C5-C6-C7 91°; C6-C7-S8-H26 179°; N11-C12-C13-O14 -142° | 1.46

COC(=O)[C@H]1CCNC[C@H]1Cc1cccnc1

1: C1-O2-C3-O4 0°; O2-C3-C5-C6 178°; C9-C10-C11-C12 -67°; C10-C11-C12-C13 -76°; C3 on C5 equatorial; C11 on C10 axial | 0.00
2: C1-O2-C3-O4 -1°; O2-C3-C5-C6 -179°; C9-C10-C11-C12 -65°; C10-C11-C12-C13 102°; C3 on C5 equatorial; C11 on C10 axial | 0.02
3: C1-O2-C3-O4 -4°; O2-C3-C5-C6 174°; C9-C10-C11-C12 -165°; C10-C11-C12-C13 -116°; C3 on C5 equatorial; C11 on C10 axial | 0.29
4: C1-O2-C3-O4 0°; O2-C3-C5-C6 13°; C9-C10-C11-C12 -65°; C10-C11-C12-C13 -74°; C3 on C5 equatorial; C11 on C10 axial | 0.51
5: C1-O2-C3-O4 -1°; O2-C3-C5-C6 25°; C9-C10-C11-C12 -68°; C10-C11-C12-C13 102°; C3 on C5 equatorial; C11 on C10 axial | 0.86

COC(=O)[C@H]1CCC[C@@H](C(C)=O)N1

1: C1-O2-C3-O4 -2°; O2-C3-C5-C6 -166°; C8-C9-C10-C11 -42°; C3 on C5 equatorial; C10 on C9 equatorial | 0.00
2: C1-O2-C3-O4 1°; O2-C3-C5-C6 86°; C8-C9-C10-C11 -86°; C3 on C5 equatorial; C10 on C9 equatorial | 0.14
3: C1-O2-C3-O4 2°; O2-C3-C5-C6 85°; C8-C9-C10-C11 180°; C3 on C5 equatorial; C10 on C9 equatorial | 0.33
4: C1-O2-C3-O4 -1°; O2-C3-C5-C6 36°; C8-C9-C10-C11 156°; C3 on C5 equatorial; C10 on C9 equatorial | 0.65
5: C1-O2-C3-O4 1°; O2-C3-C5-C6 -87°; C8-C9-C10-C11 -87°; C3 on C5 equatorial; C10 on C9 equatorial | 0.71

CC(=O)C/C=C/c1ccncc1

1: C1-C2-C4-C5 168°; C2-C4-C5-C6 -130°; C5-C6-C7-C8 -12° | 0.00
2: C1-C2-C4-C5 88°; C2-C4-C5-C6 -115°; C5-C6-C7-C8 -174° | 0.24
3: C1-C2-C4-C5 -87°; C2-C4-C5-C6 114°; C5-C6-C7-C8 17° | 0.25

CC(=O)C/C=C\c1ccncc1

1: C1-C2-C4-C5 -74°; C2-C4-C5-C6 -103°; C5-C6-C7-C8 -144° | 0.00
2: C1-C2-C4-C5 166°; C2-C4-C5-C6 -145°; C5-C6-C7-C8 142° | 0.25
3: C1-C2-C4-C5 -175°; C2-C4-C5-C6 -104°; C5-C6-C7-C8 -135° | 0.42
4: C1-C2-C4-C5 -88°; C2-C4-C5-C6 110°; C5-C6-C7-C8 -131° | 0.82

NNc1nn[nH]c1N[C@H]1COc2nc3onnc3cc21

1: H21-N1-N2-C3 -150°; N1-N2-C3-N4 -144°; N6-C7-N8-C9 -89°; C7-N8-C9-C10 -158° | 0.00
2: H21-N1-N2-C3 154°; N1-N2-C3-N4 153°; N6-C7-N8-C9 -69°; C7-N8-C9-C10 -168° | 0.91
3: H21-N1-N2-C3 -161°; N1-N2-C3-N4 -134°; N6-C7-N8-C9 -87°; C7-N8-C9-C10 -48° | 1.11
4: H21-N1-N2-C3 -80°; N1-N2-C3-N4 137°; N6-C7-N8-C9 71°; C7-N8-C9-C10 -88° | 1.69